# Proton affinities (computed, isolated molecules, 298.15 K, ±0.6 kcal/mol)

## NC(=O)COc1cccc(CO)c1

ion formed: atom; proton affinity (kcal/mol)
NC(=[OH+])COc1cccc(CO)c1: O; 211.1
NC(=O)COc1cccc(C[OH2+])c1: O; 204.8

## NC(=O)COc1cccc(Cc2ccccc2)c1

NC(=[OH+])COc1cccc(Cc2ccccc2)c1: O; 210.3

## NC(=O)COc1cccc(Cl)c1

NC(=[OH+])COc1cccc(Cl)c1: O; 206.2

## NC(=O)COc1cccc(N)c1

NC(=O)COc1cccc([NH3+])c1: N; 211.7
NC(=[OH+])COc1cccc(N)c1: O; 210.5